Relaxed molecules: calculated positions (Å); atoms in the order of the SMILES, hydrogens last

atom x y z
C1 -1.825 4.572 -0.262
C2 -0.843 3.509 -0.079
C3 -0.032 2.625 0.072
N4 0.946 1.729 0.298
C5 0.765 0.511 -0.080
C6 1.803 -0.470 0.167
C7 1.751 -1.766 -0.178
C8 0.642 -2.476 -0.892
O9 0.150 -3.565 -0.133
C10 -0.612 -3.137 0.977
H11 -2.702 4.214 -0.799
H12 -1.394 5.397 -0.826
H13 -2.152 4.960 0.701
H14 -0.158 0.210 -0.573
H15 2.675 -0.085 0.681
H16 2.589 -2.400 0.090
H17 -0.177 -1.801 -1.154
H18 1.025 -2.911 -1.815
H19 -1.476 -2.548 0.653
H20 -0.018 -2.536 1.669
H21 -0.960 -4.030 1.486

Bonds of each atom but hydrogen, with their lengths:
C1: C2 1.459, H11 1.089, H12 1.088, H13 1.089
C2: C1 1.459, C3 1.209
C3: C2 1.209, N4 1.346
N4: C3 1.346, C5 1.288
C5: N4 1.288, C6 1.449, H14 1.089
C6: C5 1.449, C7 1.342, H15 1.083
C7: C6 1.342, C8 1.498, H16 1.084
C8: C7 1.498, O9 1.416, H17 1.093, H18 1.090
O9: C8 1.416, C10 1.413
C10: O9 1.413, H19 1.095, H20 1.092, H21 1.085

Double bonds: N4=C5, C6=C7
Triple bond: C2#C3

SMILES: CC#C/N=C/C=C\COC

---

atom x y z
O1 -0.126 -1.827 -2.379
C2 0.502 -2.724 -1.468
C3 -0.192 -2.612 -0.150
C4 0.588 -2.830 1.109
C5 0.152 -1.437 0.734
C6 -0.908 -0.782 1.519
C7 -1.202 0.527 1.527
C8 -0.577 1.574 0.704
C9 -0.221 1.360 -0.632
C10 0.358 2.380 -1.379
C11 0.588 3.629 -0.810
C12 0.218 3.858 0.512
C13 -0.366 2.842 1.257
H14 0.245 -1.973 -3.251
H15 1.559 -2.467 -1.342
H16 0.444 -3.750 -1.840
H17 -1.229 -2.921 -0.147
H18 0.084 -3.303 1.938
H19 1.639 -3.065 1.019
H20 0.922 -0.786 0.345
H21 -1.483 -1.430 2.173
H22 -1.963 0.865 2.221
H23 -0.418 0.404 -1.098
H24 0.622 2.199 -2.412
H25 1.037 4.419 -1.395
H26 0.382 4.827 0.959
H27 -0.657 3.025 2.283

Bonds of each atom but hydrogen, with their lengths:
O1: C2 1.424, H14 0.959
C2: O1 1.424, C3 1.494, H15 1.095, H16 1.093
C3: C2 1.494, C4 1.497, C5 1.510, H17 1.082
C4: C3 1.497, C5 1.507, H18 1.079, H19 1.081
C5: C3 1.510, C4 1.507, C6 1.473, H20 1.081
C6: C5 1.473, C7 1.342, H21 1.085
C7: C6 1.342, C8 1.471, H22 1.084
C8: C7 1.471, C9 1.399, C13 1.399
C9: C8 1.399, C10 1.391, H23 1.082
C10: C9 1.391, C11 1.392, H24 1.081
C11: C10 1.392, C12 1.392, H25 1.081
C12: C11 1.392, C13 1.389, H26 1.080
C13: C8 1.399, C12 1.389, H27 1.082

Double bond: C6=C7
Aromatic bonds: C8:C9, C8:C13, C9:C10, C10:C11, C11:C12, C12:C13

SMILES: OC[C@H]1C[C@@H]1/C=C\c1ccccc1

---

atom x y z
O1 2.252 -0.210 0.829
C2 0.930 0.273 0.763
C3 0.035 -0.581 -0.112
Br4 0.709 -0.509 -1.958
C5 -1.417 -0.147 -0.109
O6 -1.599 1.191 -0.513
H7 2.629 -0.147 -0.052
H8 0.537 0.225 1.780
H9 0.887 1.311 0.431
H10 0.124 -1.629 0.165
H11 -1.782 -0.205 0.918
H12 -2.006 -0.835 -0.718
H13 -1.298 1.262 -1.424

Bonds of each atom but hydrogen, with their lengths:
O1: C2 1.409, H7 0.960
C2: O1 1.409, C3 1.515, H8 1.091, H9 1.091
C3: C2 1.515, Br4 1.967, C5 1.515, H10 1.088
Br4: C3 1.967
C5: C3 1.515, O6 1.409, H11 1.091, H12 1.091
O6: C5 1.409, H13 0.962

SMILES: OCC(Br)CO